Calculated electron affinities of radicals (gas phase, 298.15 K, ±0.5 kcal/mol):

| radical | anion | electron affinity (kcal/mol) |
| --- | --- | --- |
| CC(=O)[CH]CC#CC(N)=O | CC(=O)[CH-]CC#CC(N)=O | 51.1 |
| CC(=O)CCC#C[CH]C(=O)O | CC(=O)CCC#C[CH-]C(=O)O | 51.3 |
| [CH2]C(=O)CCC#CC(N)=O | [CH2-]C(=O)CCC#CC(N)=O | 59.1 |
| CC(=O)CCC#CC([NH])=O | CC(=O)CCC#CC([NH-])=O | 76.1 |
| CC(=O)CCC#CCC([O])=O | CC(=O)CCC#CCC(=O)[O-] | 89.0 |